## Conformers of C[C@@H]1CCC(=O)[C@@H](c2ccccc2)C1 (calculated, gas phase, atoms numbered as in the SMILES, hydrogens last, ±0.004 eV)

conformer: shape | energy above the lowest (eV)
- 1: C5-C7-C8-C9 -48° | 0.000
- 2: C5-C7-C8-C9 56° | 0.055
- 3: C5-C7-C8-C9 -136° | 0.107
- 4: C5-C7-C8-C9 -126° | 0.161